Calculated electron affinities of radicals (gas phase, 298.15 K, ±0.4 kcal/mol)

| radical | anion | electron affinity (kcal/mol) |
| --- | --- | --- |
| [CH2]C(=O)CC#N | [CH2-]C(=O)CC#N | 56.3 |
| CC(=O)[CH]C#N | CC(=O)[CH-]C#N | 65.7 |